Isomers (calculated, isolated molecules, 298.15 K, ±1.2 kJ/mol):

**C5H8FNO2**

isomer	enthalpy above the lowest of these (kJ/mol)
C/N=C(\F)CCC(=O)O	0.0
N=C(CF)CCC(=O)O	15.0
NC(=O)[C@]1(F)CCOC1	18.8
CO[C@](O)(CF)CC#N	104.9
COC[C@H]1C(=O)N[C@@H]1F	113.2
CON1C[C@H](F)CC1=O	198.8

**C11H17N3O3S**

isomer	enthalpy above the lowest of these (kJ/mol)
N#C[C@H]1NC[C@H](S(N)(=O)=O)[C@@H]2CCC[C@H](C=O)[C@H]21	0.0
N#C[C@H]1NC[C@H](S(N)(=O)=O)[C@H]2CCC[C@H](C=O)[C@@H]21	7.5
N#C[C@H]1NC[C@@H](S(N)(=O)=O)[C@H]2CCC[C@H](C=O)[C@H]21	13.9
N#C[C@H]1NC[C@H](S(N)(=O)=O)[C@@H]2CCC[C@H](C=O)[C@@H]21	23.8

**C15H17FO**

isomer	enthalpy above the lowest of these (kJ/mol)
CC(=O)C[C@H]1C=CCC[C@@H]1c1ccc(F)cc1	0.0
CC(=O)C[C@H]1C=CCC[C@H]1c1ccc(F)cc1	4.2

**C10H12O3**

isomer	enthalpy above the lowest of these (kJ/mol)
CC(=O)CCO/C=C/c1ccco1	0.0
CC(=O)CCO/C=C\c1ccco1	0.7

**C9H16O2S**

isomer	enthalpy above the lowest of these (kJ/mol)
CS(=O)(=O)[C@H]1CC[C@@H]1C1CCC1	0.0
CS(=O)(=O)[C@H]1CC[C@H]1C1CCC1	7.3

**C14H21N3O**

isomer	enthalpy above the lowest of these (kJ/mol)
CCc1nccc2c1[C@H](NN)[C@@]2(C=O)C(C)(C)C	0.0
CCc1nccc2c1[C@H](NN)[C@]2(C=O)C(C)(C)C	20.9